# Bond dissociation enthalpy by substituent (computed, isolated molecules, 298.15 K, from a machine-learned potential, ±0.02 eV)

| substituent | molecule | product | bond dissociation enthalpy (eV) |
| --- | --- | --- | --- |
| 4-methylphenyl | Cc1ccc(CC(F)OC(F)(F)F)cc1 | [CH2]c1ccc(C)cc1 + F[CH]OC(F)(F)F | 3.668 |
| methylthio | CSCC(F)OC(F)(F)F | [CH2]SC + F[CH]OC(F)(F)F | 3.814 |
| carbamoyl | NC(=O)CC(F)OC(F)(F)F | [CH2]C(N)=O + F[CH]OC(F)(F)F | 4.004 |
| cyclopropyl | FC(CC1CC1)OC(F)(F)F | F[CH]OC(F)(F)F + [CH2]C1CC1 | 4.093 |
| H | CC(F)OC(F)(F)F | [CH3] + F[CH]OC(F)(F)F | 4.230 |
| methoxymethyl | COCCC(F)OC(F)(F)F | [CH2]COC + F[CH]OC(F)(F)F | 4.263 |

| substituent | molecule | product | bond dissociation enthalpy (eV) |
| --- | --- | --- | --- |
| tert-butyl | CC(C)(C)CNC(=O)c1cccc(C(C)(C)C)c1 | CC(C)(C)CNC(=O)c1[c]ccc(C(C)(C)C)c1 + [H] | 4.800 |
| methyl | Cc1cccc(C(=O)NCC(C)(C)C)c1 | Cc1cc[c]c(C(=O)NCC(C)(C)C)c1 + [H] | 4.805 |
| hydroxymethyl | CC(C)(C)CNC(=O)c1cccc(CO)c1 | CC(C)(C)CNC(=O)c1[c]ccc(CO)c1 + [H] | 4.805 |
| acetyl | CC(=O)c1cccc(C(=O)NCC(C)(C)C)c1 | CC(=O)c1cc[c]c(C(=O)NCC(C)(C)C)c1 + [H] | 4.805 |
| isopropyl | CC(C)c1cccc(C(=O)NCC(C)(C)C)c1 | CC(C)c1cc[c]c(C(=O)NCC(C)(C)C)c1 + [H] | 4.806 |
| vinyl | C=Cc1cccc(C(=O)NCC(C)(C)C)c1 | C=Cc1cc[c]c(C(=O)NCC(C)(C)C)c1 + [H] | 4.806 |
| carbamoyl | CC(C)(C)CNC(=O)c1cccc(C(N)=O)c1 | CC(C)(C)CNC(=O)c1[c]ccc(C(N)=O)c1 + [H] | 4.807 |
| formyl | CC(C)(C)CNC(=O)c1cccc(C=O)c1 | CC(C)(C)CNC(=O)c1[c]ccc(C=O)c1 + [H] | 4.816 |
| ethynyl | C#Cc1cccc(C(=O)NCC(C)(C)C)c1 | C#Cc1cc[c]c(C(=O)NCC(C)(C)C)c1 + [H] | 4.822 |
| mercapto | CC(C)(C)CNC(=O)c1cccc(S)c1 | CC(C)(C)CNC(=O)c1[c]ccc(S)c1 + [H] | 4.826 |
| trifluoromethyl | CC(C)(C)CNC(=O)c1cccc(C(F)(F)F)c1 | CC(C)(C)CNC(=O)c1[c]ccc(C(F)(F)F)c1 + [H] | 4.827 |
| methoxycarbonyl | COC(=O)c1cccc(C(=O)NCC(C)(C)C)c1 | COC(=O)c1cc[c]c(C(=O)NCC(C)(C)C)c1 + [H] | 4.831 |
| carboxy | CC(C)(C)CNC(=O)c1cccc(C(=O)O)c1 | CC(C)(C)CNC(=O)c1[c]ccc(C(=O)O)c1 + [H] | 4.831 |
| bromo | CC(C)(C)CNC(=O)c1cccc(Br)c1 | CC(C)(C)CNC(=O)c1[c]ccc(Br)c1 + [H] | 4.832 |
| chloro | CC(C)(C)CNC(=O)c1cccc(Cl)c1 | CC(C)(C)CNC(=O)c1[c]ccc(Cl)c1 + [H] | 4.833 |
| methoxy | COc1cccc(C(=O)NCC(C)(C)C)c1 | COc1cc[c]c(C(=O)NCC(C)(C)C)c1 + [H] | 4.837 |
| acetamido | CC(=O)Nc1cccc(C(=O)NCC(C)(C)C)c1 | CC(=O)Nc1cc[c]c(C(=O)NCC(C)(C)C)c1 + [H] | 4.837 |
| hydroxy | CC(C)(C)CNC(=O)c1cccc(O)c1 | CC(C)(C)CNC(=O)c1[c]ccc(O)c1 + [H] | 4.842 |
| dimethylamino | CN(C)c1cccc(C(=O)NCC(C)(C)C)c1 | CN(C)c1cc[c]c(C(=O)NCC(C)(C)C)c1 + [H] | 4.843 |
| nitro | CC(C)(C)CNC(=O)c1cccc([N+](=O)[O-])c1 | CC(C)(C)CNC(=O)c1[c]ccc([N+](=O)[O-])c1 + [H] | 4.864 |

| substituent | molecule | product | bond dissociation enthalpy (eV) |
| --- | --- | --- | --- |
| aminomethyl | NCCNC(=O)OCO | NCCN[C]=O + [O]CO | 4.299 |
| ethynyl | C#CCNC(=O)OCO | C#CCN[C]=O + [O]CO | 4.300 |
| H | CNC(=O)OCO | CN[C]=O + [O]CO | 4.308 |
| ethyl | CCCNC(=O)OCO | CCCN[C]=O + [O]CO | 4.309 |
| carbamoyl | NC(=O)CNC(=O)OCO | NC(=O)CN[C]=O + [O]CO | 4.312 |
| tert-butyl | CC(C)(C)CNC(=O)OCO | CC(C)(C)CN[C]=O + [O]CO | 4.314 |
| isopropyl | CC(C)CNC(=O)OCO | CC(C)CN[C]=O + [O]CO | 4.314 |
| methylthio | CSCNC(=O)OCO | CSCN[C]=O + [O]CO | 4.314 |
| methoxycarbonyl | COC(=O)CNC(=O)OCO | COC(=O)CN[C]=O + [O]CO | 4.315 |
| methoxy | COCNC(=O)OCO | COCN[C]=O + [O]CO | 4.320 |
| formyl | O=CCNC(=O)OCO | O=[C]NCC=O + [O]CO | 4.320 |
| benzyl | O=C(NCCc1ccccc1)OCO | O=[C]NCCc1ccccc1 + [O]CO | 4.327 |
| acetamido | CC(=O)NCNC(=O)OCO | CC(=O)NCN[C]=O + [O]CO | 4.334 |
| acetoxy | CC(=O)OCNC(=O)OCO | CC(=O)OCN[C]=O + [O]CO | 4.346 |
| cyano | N#CCNC(=O)OCO | N#CCN[C]=O + [O]CO | 4.347 |
| methylsulfonyl | CS(=O)(=O)CNC(=O)OCO | CS(=O)(=O)CN[C]=O + [O]CO | 4.355 |
| fluoro | O=C(NCF)OCO | O=[C]NCF + [O]CO | 4.356 |
| hydroxy | O=C(NCO)OCO | O=[C]NCO + [O]CO | 4.359 |
| bromo | O=C(NCBr)OCO | O=[C]NCBr + [O]CO | 4.373 |
| nitro | O=C(NC[N+](=O)[O-])OCO | O=[C]NC[N+](=O)[O-] + [O]CO | 4.415 |